# Computed proton affinities (gas phase, 298.15 K, from a machine-learned potential, ±0.6 kcal/mol)

## C=CC1CCCC(C2CC2)N1

{"ion_formed": "C=CC1CCCC(C2CC2)[NH2+]1", "atom": "N", "proton_affinity_kcal_per_mol": 232.9}

## Clc1cccc(COC2CSC3CCC3C2)c1Cl

{"ion_formed": "Clc1cccc(COC2C[SH+]C3CCC3C2)c1Cl", "atom": "S", "proton_affinity_kcal_per_mol": 214.7}
{"ion_formed": "Clc1cccc(C[OH+]C2CSC3CCC3C2)c1Cl", "atom": "O", "proton_affinity_kcal_per_mol": 204.8}